**Bonds broken and formed, computed (isolated molecules, 298.15 K, bond dissociation enthalpies in kJ/mol, from a machine-learned potential, ±2 kJ/mol)**

C=CN1CCC(F)CC1=O + chlorine, ClCl -> hydrogen chloride, Cl + C=CN1CCC(F)C(Cl)C1=O
Broken: H-C in C=CN1CCC(F)CC1=O 399.8, Cl-Cl in chlorine, ClCl 242.0
Formed: H-Cl in hydrogen chloride, Cl 431.1, C-Cl in C=CN1CCC(F)C(Cl)C1=O 317.0
ΔH = 641.8 - 748.1 = -106.3 kJ/mol